# Electron affinities of radicals, calculated (gas phase, 298.15 K, ±0.03 eV)

{"radical": "C#Cc1cc(N([N]C(N)=O)C(F)F)nnc1C(N)=O", "anion": "C#Cc1cc(N([N-]C(N)=O)C(F)F)nnc1C(N)=O", "electron_affinity_ev": 3.262}
{"radical": "C#Cc1cc(N(NC(N)=O)C(F)F)nnc1C([NH])=O", "anion": "C#Cc1cc(N(NC(N)=O)C(F)F)nnc1C([NH-])=O", "electron_affinity_ev": 3.357}
{"radical": "[C]#Cc1cc(N(NC(N)=O)C(F)F)nnc1C(N)=O", "anion": "[C-]#Cc1cc(N(NC(N)=O)C(F)F)nnc1C(N)=O", "electron_affinity_ev": 4.263}